## Geometry (computed, isolated molecules, Å, at the energy minimum)

27
C7H15NO3S
S 1.6097 -0.7092 0.4156
O -1.3509 -2.0310 -0.1389
O 1.3463 -1.3941 -0.8303
O 2.8660 -0.0345 0.5849
H -0.8592 -0.6118 2.0844
H 0.7146 1.0676 1.5884
H -0.5487 -1.9108 -0.6650
C -0.8495 0.7488 -1.4844
C 1.2681 2.0444 -1.0211
N -0.9634 -0.0848 1.2311
H 2.3264 -2.5561 1.5766
H 1.8651 1.3020 -1.5481
H -0.5892 2.2320 0.0203
C 0.2677 0.4957 0.7719
C 1.4622 -1.9086 1.7087
C -2.1227 0.1715 -0.8793
H 1.9002 2.5003 -0.2609
H -0.2686 -0.0280 -1.9826
H -2.7466 0.9841 -0.5020
H 0.9786 2.8133 -1.7366
H -1.1060 1.4870 -2.2458
H -2.6974 -0.3771 -1.6236
H 1.5192 -1.4101 2.6738
C 0.0108 1.4295 -0.4207
H 0.5397 -2.4678 1.5846
H -2.7466 -0.9885 0.8169
C -1.8259 -0.7637 0.2820

Structure: C[C@H]1CC[C@@H](O)N[C@H]1S(C)(=O)=O

51
C19H27NO3S
H 2.4624 1.5352 1.0575
H -3.5929 -1.6232 -3.1378
C 1.4605 1.7905 -0.8178
H -5.3721 1.1011 -1.2148
C -1.2634 -0.4376 -2.3241
C 1.4326 0.7170 3.4852
H 4.6895 0.9608 0.2026
H 3.6140 -1.9484 5.0833
H -6.1144 0.0096 -0.0575
H -4.1402 1.1860 0.9251
H 2.0299 -2.6765 2.0000
S 0.8494 -0.7750 1.2236
N 1.9874 0.9867 4.6658
H 0.5608 1.6279 -2.7845
H 4.1283 2.4874 -0.4788
C 1.1033 -0.3336 -2.1235
H -4.9512 -1.9151 -1.0801
C -4.0025 0.3372 0.2538
H 3.2096 0.2592 6.1500
C -5.2164 0.1743 -0.6545
H -1.8571 0.5895 0.1050
O 2.6013 -2.6596 2.7855
H -2.4018 -1.5563 -0.9509
C 1.6079 -0.4772 2.7878
H 0.4952 1.7018 -0.3147
H -5.8751 -1.0603 -2.3018
H 3.0804 -1.0005 -1.7445
C 1.3574 1.1635 -2.2050
H -3.9006 -0.5520 0.8833
C -5.0151 -0.9749 -1.6366
C -3.7418 -0.7871 -2.4540
C 2.2912 -0.3842 0.1410
C 2.9935 -1.2048 4.6063
C 3.9477 1.4130 -0.4560
H 0.8047 1.4874 3.0534
O -0.1860 -0.5879 -1.5271
C 2.4002 -1.4700 3.3775
H -3.8229 0.1102 -3.0716
H 1.1042 -0.7717 -3.1208
O -1.1907 -0.1573 -3.4939
C 2.5336 1.1262 0.0468
C 2.1154 -1.0330 -1.2341
H 1.6763 2.8563 -0.9075
C -2.5331 -0.6423 -1.5388
H 4.1170 1.0289 -1.4616
C -2.7230 0.5206 -0.5545
H 3.1438 -0.8550 0.6352
C 2.7577 0.0278 5.1943
H 1.8433 -2.0834 -1.1259
H 2.2831 1.3150 -2.7650
H -2.7814 1.4536 -1.1248

Structure: C[C@H]1CC[C@H](OC(=O)C2CCCCC2)C[C@@H]1Sc1cnccc1O

23
C7H11F3O2
H 0.4341 1.7140 -0.5200
H -2.2946 -0.8545 -0.9440
C 0.3897 -0.3599 1.1600
C -0.8494 -1.0589 0.6425
C -1.4736 -0.2821 -0.5114
H -0.8564 0.7440 -2.2899
C 0.7994 1.5376 2.5448
O -0.0946 0.8181 1.8515
H -0.5395 -2.0511 0.3139
F 0.1354 2.3275 3.3775
O 1.2961 -0.0350 0.1648
H 0.6960 -0.9292 -3.1598
H 0.5764 -1.8895 -1.6933
H 0.9377 -0.9679 1.8744
H -0.8212 -1.7348 -2.7602
C -0.4237 0.0362 -1.5785
C 0.0324 -1.2029 -2.3400
H -1.5538 -1.1863 1.4629
H -1.8930 0.6499 -0.1283
H 1.5721 0.8879 -1.5952
C 0.7437 0.7407 -0.9059
F 1.5557 2.3171 1.7690
F 1.6312 0.7792 3.2649

Structure: C[C@H]1CC[C@H](OC(F)(F)F)OC1

44
C13H22N3O4PS
H -3.7910 3.1613 -2.5658
C 0.1394 0.3005 -1.9515
H -1.8521 2.7646 -0.9312
H -4.0516 2.0315 -3.8955
H -1.8291 0.3716 2.3377
H -1.0223 0.6301 -0.3460
C -1.3820 2.1322 -1.6851
H -1.4131 -1.1270 -2.1759
H -2.6678 3.1228 -3.9251
O 1.2171 -0.0497 0.9677
C 2.1338 -2.0582 1.9562
H 2.2397 -0.6564 4.4176
C 2.1589 -3.3655 2.3778
N 4.4045 -2.3232 2.4340
C -1.7564 0.5178 -3.5441
H 1.3387 -4.0578 2.4529
C 1.8084 -0.1751 -0.3304
O 0.9282 -0.6699 -1.2758
C -3.2892 2.5031 -3.2758
H 0.7952 0.9186 -2.5813
H -0.3464 1.3452 2.1906
C -0.9122 0.6744 2.8350
H -1.1715 1.1879 3.7617
H -3.0835 0.8659 -1.9055
H 3.7020 -0.4953 1.7765
C 0.9298 -1.2158 1.6569
H 2.6411 -0.8747 -0.2883
O -1.1853 -1.4090 0.6387
H 1.0865 0.5445 4.9969
C 3.4474 -1.5156 2.0250
H -0.2871 -1.0843 -3.5330
C -2.4405 1.4639 -2.5613
N -0.4931 1.1948 -1.0040
H -0.7657 2.7862 -2.3121
H -2.5018 -0.0231 -4.1292
C -0.8359 -0.4633 -2.8243
H -1.1726 1.1151 -4.2538
H 2.1378 0.8355 -0.5646
C 1.4788 0.0553 4.1052
O 0.0714 -3.1639 0.5385
S 3.7491 -3.7905 2.7752
P 0.0696 -0.8010 3.3004
N -0.1473 -2.0141 0.8596
H 1.9203 0.8105 3.4552

Structure: C[C@H]1CC[C@H](OCO[C@](c2cnsc2)([N+](=O)[O-])P(C)C)NC1

44
C13H22N3O4PS
H -2.1100 -1.2218 -3.8350
H 4.4684 3.5908 0.1009
C 1.7315 3.5802 0.4717
C -2.9039 -3.4593 -1.9001
O -3.9403 -2.6314 0.9669
H -3.2416 -3.7068 -2.9075
C 4.0873 2.6300 0.4477
H 2.1444 4.5136 0.0854
H -1.9283 0.9418 1.7595
C -2.2472 -1.3364 -0.0258
H 1.4354 1.6515 2.4346
H 1.5250 -0.2237 0.7490
H 0.3883 0.7639 -1.0244
H 2.9981 0.8668 2.1681
O -0.5009 1.6811 0.5936
H 3.0424 3.3845 2.1526
H -0.5441 -0.1685 1.5048
H 0.3318 3.2667 -1.1500
N -3.3805 -1.5436 1.0022
C -1.7541 -1.0910 -2.8127
C -1.1659 -3.3565 1.1895
C 1.1665 2.7500 -0.6784
H -1.5579 -0.0334 -2.6521
H 1.9289 2.5785 -1.4384
H 0.4757 -1.4000 -0.9230
H -3.5363 -3.9817 -1.1871
H 0.9165 3.8421 1.1486
S 0.3625 -4.0867 1.2272
H -0.8367 -1.6676 -2.6951
N 1.7315 0.7399 0.5334
O -3.6496 -0.6376 1.7628
C 2.8048 2.8147 1.2507
H -1.9996 -3.7290 1.7612
N 1.0675 -3.0494 0.1674
C 0.1723 -2.1625 -0.2204
C 0.6877 1.3969 -0.1872
C 2.2261 1.4741 1.6953
C -1.1316 -2.2781 0.3391
C -1.1904 0.5890 1.0491
H 4.8594 2.1623 1.0591
H 3.9221 1.9917 -0.4183
O -1.8817 -0.0101 -0.0742
P -3.1034 -1.6490 -1.7048
H -1.8700 -3.7859 -1.7859

Structure: C[C@H]1CC[C@H](OCO[C@@](c2cnsc2)([N+](=O)[O-])P(C)C)NC1